**Geometry (computed, isolated molecules, Å, at the energy minimum)**

CP(C)CC(=O)OC(=O)CO, C6H11O4P

22
CP(C)CC(=O)OC(=O)CO C6H11O4P
C 1.954 0.817 -0.715
P 1.274 2.182 0.307
C -0.048 2.772 -0.816
C 0.254 1.232 1.553
C -0.528 0.124 0.942
O -1.585 0.223 0.386
O 0.182 -1.057 1.055
C -0.200 -2.257 0.500
O 0.530 -3.190 0.672
C -1.481 -2.382 -0.291
O -1.625 -3.696 -0.750
H 2.551 1.262 -1.510
H 2.606 0.186 -0.114
H 1.180 0.198 -1.173
H -0.646 3.530 -0.312
H -0.704 1.973 -1.159
H 0.430 3.240 -1.677
H 0.929 0.851 2.315
H -0.435 1.948 1.996
H -1.457 -1.676 -1.122
H -2.319 -2.091 0.344
H -0.861 -4.189 -0.431

Rotational constants (GHz): 1.878, 0.495, 0.467

C=C[C@](N)(C#N)CC(C)=O, C7H10N2O

20
C=C[C@](N)(C#N)CC(C)=O C7H10N2O
C 2.457 1.287 -1.293
C 1.917 0.227 -0.699
C 0.454 -0.148 -0.706
N 0.343 -1.513 -1.206
C -0.309 0.831 -1.520
N -0.879 1.602 -2.166
C -0.066 -0.098 0.736
C -1.526 -0.466 0.910
C -2.110 -0.189 2.269
O -2.183 -0.950 0.014
H 3.519 1.468 -1.230
H 1.857 1.992 -1.853
H 2.531 -0.480 -0.153
H -0.635 -1.768 -1.261
H 0.741 -1.569 -2.135
H 0.527 -0.800 1.329
H 0.100 0.896 1.157
H -3.097 -0.633 2.344
H -1.458 -0.577 3.051
H -2.183 0.889 2.412

Rotational constants (GHz): 2.134, 0.909, 0.842

COCc1n[nH]c(CN[C@]2(C(F)F)CCCNC2)c1[C@H](C)CC#N, C16H25F2N5O

49
COCc1n[nH]c(CN[C@]2(C(F)F)CCCNC2)c1[C@H](C)CC#N C16H25F2N5O
C -2.798 1.085 3.978
O -3.319 1.356 2.690
C -2.395 2.073 1.887
C -1.190 1.261 1.535
N 0.014 1.710 1.882
N 0.861 0.755 1.466
C 0.245 -0.286 0.865
C 1.037 -1.441 0.346
N 2.251 -0.969 -0.328
C 2.214 -0.752 -1.775
C 2.284 -2.068 -2.544
F 1.178 -2.834 -2.328
F 3.349 -2.802 -2.118
C 3.453 0.070 -2.160
C 3.339 1.511 -1.681
C 2.055 2.144 -2.205
N 0.858 1.390 -1.855
C 0.950 -0.004 -2.242
C -1.107 0.001 0.881
C -2.194 -0.885 0.349
C -3.300 -0.131 -0.382
C -2.817 -1.734 1.475
C -1.803 -2.534 2.159
N -0.960 -3.147 2.662
H -2.531 2.013 4.492
H -1.911 0.449 3.928
H -3.578 0.576 4.536
H -2.946 2.368 0.996
H -2.056 2.976 2.402
H 1.854 0.883 1.548
H 0.402 -2.072 -0.275
H 1.345 -2.061 1.189
H 3.017 -1.597 -0.125
H 2.384 -1.928 -3.621
H 3.557 0.062 -3.250
H 4.342 -0.412 -1.750
H 4.206 2.082 -2.017
H 3.335 1.533 -0.590
H 2.102 2.205 -3.297
H 1.940 3.160 -1.831
H 0.685 1.461 -0.861
H 0.055 -0.523 -1.904
H 0.942 -0.046 -3.336
H -1.731 -1.579 -0.358
H -2.878 0.530 -1.138
H -3.889 0.464 0.315
H -3.973 -0.832 -0.875
H -3.575 -2.405 1.068
H -3.299 -1.073 2.196

Rotational constants (GHz): 0.390, 0.163, 0.138

O/N=C/[C@H]1[C@H](NO)N[C@@H]2CCCS[C@H]12, C8H15N3O2S

29
O/N=C/[C@H]1[C@H](NO)N[C@@H]2CCCS[C@H]12 C8H15N3O2S
O 1.568 -2.343 3.496
N 0.817 -1.832 2.428
C 0.556 -0.601 2.616
C -0.223 0.193 1.613
C 0.660 1.309 1.013
N -0.094 2.550 0.956
O 0.659 3.474 0.175
N 1.060 0.829 -0.319
C 0.549 -0.535 -0.529
C 0.322 -0.856 -2.000
C -0.822 -0.089 -2.645
C -2.144 -0.401 -1.966
S -2.175 0.175 -0.256
C -0.670 -0.617 0.390
H 1.680 -3.265 3.252
H 0.912 -0.096 3.511
H -1.068 0.649 2.135
H 1.539 1.513 1.626
H -0.940 2.367 0.419
H 0.852 2.985 -0.641
H 2.063 0.849 -0.427
H 1.259 -1.272 -0.136
H 0.128 -1.929 -2.086
H 1.252 -0.663 -2.537
H -0.632 0.984 -2.593
H -0.889 -0.364 -3.699
H -2.351 -1.473 -1.992
H -2.975 0.112 -2.449
H -0.892 -1.651 0.645

Rotational constants (GHz): 0.761, 0.488, 0.388

NC(=O)[C@H](F)CC(F)(F)F, C4H5F4NO

15
NC(=O)[C@H](F)CC(F)(F)F C4H5F4NO
N -0.151 2.067 -1.629
C 0.623 1.131 -1.046
O 1.828 1.205 -0.918
C -0.121 -0.098 -0.535
F -1.490 0.061 -0.706
C 0.201 -0.329 0.924
C -0.210 -1.689 1.420
F 0.167 -1.858 2.692
F -1.530 -1.880 1.368
F 0.360 -2.666 0.701
H -1.141 1.936 -1.706
H 0.288 2.884 -2.010
H 0.188 -0.948 -1.143
H -0.291 0.424 1.539
H 1.278 -0.240 1.051

Rotational constants (GHz): 2.576, 0.750, 0.660